# Computed reaction enthalpies from bond strengths (gas phase, 298.15 K, bond dissociation enthalpies in kcal/mol, ±0.5 kcal/mol)

CCOc1ccncn1 + F (hydrogen fluoride) → Fc1ccncn1 + CCO (ethanol)
Broken: C-O in CCOc1ccncn1 106.1, F-H in F (hydrogen fluoride) 136.3
Formed: C-F in Fc1ccncn1 126.1, O-H in CCO (ethanol) 104.8
ΔH = 242.4 - 230.9 = 11.5 kcal/mol

CCOc1ccnnn1 + Br (hydrogen bromide) → CCOc1nnncc1Br + [H][H] (hydrogen)
Broken: C-H in CCOc1ccnnn1 112.7, Br-H in Br (hydrogen bromide) 87.2
Formed: C-Br in CCOc1nnncc1Br 79.7, H-H in [H][H] (hydrogen) 104.1
ΔH = 199.9 - 183.8 = 16.1 kcal/mol

CCOc1ccns1 + C (methane) → CC (ethane) + COc1ccns1
Broken: C-C in CCOc1ccns1 90.2, C-H in C (methane) 104.7
Formed: C-C in CC (ethane) 90.0, C-H in COc1ccns1 98.7
ΔH = 194.9 - 188.7 = 6.2 kcal/mol

CCOc1cnc(N)s1 + Br (hydrogen bromide) → CBr (bromomethane) + COc1cnc(N)s1
Broken: C-C in CCOc1cnc(N)s1 89.6, Br-H in Br (hydrogen bromide) 87.2
Formed: C-Br in CBr (bromomethane) 70.2, C-H in COc1cnc(N)s1 98.3
ΔH = 176.8 - 168.5 = 8.3 kcal/mol